Bond lengths and angles of CC[C@H]1CN1C(=O)OC, calculated (gas phase, atoms numbered as in the SMILES, hydrogens last)

bond	length (Å)
C1-C2	1.522
C2-C3	1.500
C3-C4	1.489
C4-N5	1.453
N5-C6	1.389
C6=O7	1.205
C6-O8	1.342
O8-C9	1.430
N5-C3	1.461

angle	value (degrees)
C1-C2-C3	111.4
C2-C3-C4	122.8
C2-C3-N5	116.2
C4-C3-N5	59.0
C3-C4-N5	59.5
C4-N5-C6	118.0
C4-N5-C3	61.5
C6-N5-C3	119.6
N5-C6-O7	125.6
N5-C6-O8	109.9
O7-C6-O8	124.4
C6-O8-C9	113.9